## Enthalpies of isomers (computed, isolated molecules, 298.15 K)

### C10H19N (±0.9 kJ/mol)

isomer	relative enthalpy (kJ/mol)
C1CCC[C@H]2NCC[C@@H]2CC1	4.2
C1CCC[C@H]2NCC[C@H]2CC1	0.0

### C11H15F3N4O2 (±4 kJ/mol)

isomer	relative enthalpy (kJ/mol)
CO[C@H]1C[C@H](CCc2cncnn2)[C@H](OC(F)(F)F)N1	101.2
O=C(Cc1nnc[nH]1)[C@H]1C[C@H](O)NCC[C@@H]1C(F)(F)F	0.1
CN(c1cc(C(=O)N[C@H]2CCCOC2)n[nH]1)C(F)(F)F	0.0

### C5H8ClNOS (±1.7 kJ/mol)

isomer	relative enthalpy (kJ/mol)
C[S@](=O)/N=C/C=C/CCl	133.3
C[S@](=O)CC[C@@H](Cl)C#N	95.3
CS[C@](O)(C#N)CCCl	39.1
CSC[C@](O)(C#N)CCl	32.8
CC(=O)NCC(=S)CCl	0.0

### C10H9NO5 (±3 kJ/mol)

isomer	relative enthalpy (kJ/mol)
O=CCC(=O)OCc1ccc([N+](=O)[O-])cc1	310.3
COC(=O)CC(=O)c1cccc([N+](=O)[O-])c1	285.5
CC(=O)OCC(=O)c1cccc([N+](=O)[O-])c1	276.0
O=C(O)CC(=O)Cc1ccc([N+](=O)[O-])cc1	242.2
COC(=O)[C@H]1C(=O)NC(=O)[C@@H]1c1ccco1	0.0

### C8H12OS2 (±2 kJ/mol)

isomer	relative enthalpy (kJ/mol)
C#CS[C@@H]1C[C@H](OCSC)C1	259.1
CS[C@@H]1C=C[C@@H]([S@](C)=O)C=C1	106.7
CC#CCSSCCC(C)=O	97.3
C=C[C@H](S)S/C=C\CC(C)=O	88.0
C=C[C@H](SC)S/C=C/C(C)=O	83.9
C=C[C@H](CC(C)=O)S/C=C\S	76.6
C1CS[C@H]2O[C@]23SCC[C@@H]3C1	53.1
COCCSCc1cccs1	42.6
CCCSSCc1ccco1	0.0

### C17H22N2O2S2 (±4 kJ/mol)

isomer	relative enthalpy (kJ/mol)
NS(=O)(=O)c1ccnc(C#C[C@H]2CSCC[C@H]3CCCC[C@@H]32)c1	210.2
CC(C)(C)[C@H]1C[C@]1(CSc1cccc2cncnc12)S(C)(=O)=O	124.0
O=C([C@H]1Cc2ccccc2O1)[C@@]1(C[C@@H]2CCSS2)CCNCN1	87.3
N[C@H]1CCCCS[C@@H](NS(=O)(=O)c2cccc3ccccc23)C1	66.6
O=C(O)Cc1ncc2c(c1/N=C/[C@H]1CCCCC[C@H]1S)SCC2	0.0

### C13H16O2S (±1.1 kJ/mol)

isomer	relative enthalpy (kJ/mol)
C=C[C@H](CCO)S/C=C/Oc1ccccc1	7.3
C=C[C@H](CCO)S/C=C\Oc1ccccc1	0.0

### C7H13NO2 (±1.9 kJ/mol)

isomer	relative enthalpy (kJ/mol)
C=CCOC(=O)CN(C)C	124.1
COC/C=C/CNC(C)=O	97.3
C=CCNC(=O)CCOC	96.8
CC(=O)[C@H]1CN(C)CCO1	95.0
COC(=O)[C@H]1N[C@@H]1C(C)C	84.3
C=CCOC(=O)[C@H](N)CC	63.5
CC(C)/C=N/C(=O)CCO	53.2
CO[C@H]1CC[C@@H](C(N)=O)C1	0.0